Computed geometry (gas phase, Å, at the energy minimum):

O=[N+]([O-])c1ccc(/C=C\C=C/[C@@H]2CO2)cc1, C12H11NO3

27
O=[N+]([O-])c1ccc(/C=C\C=C/[C@@H]2CO2)cc1 C12H11NO3
O -2.6569 -4.4125 -1.8465
N -1.4973 -4.3067 -2.2185
O -0.9601 -5.0330 -3.0420
C -0.6916 -3.2294 -1.6337
C 0.6164 -3.0612 -2.0623
C 1.3701 -2.0453 -1.4965
C 0.8277 -1.1931 -0.5263
C 1.6720 -0.1391 0.0491
C 1.2856 1.0937 0.4315
C -0.0310 1.6780 0.2375
C -0.4769 2.8021 0.8238
C 0.2443 3.5991 1.8268
C -0.5018 4.3154 2.8678
O 0.0309 5.0179 1.7503
C -0.4900 -1.4101 -0.1051
C -1.2573 -2.4250 -0.6574
H 1.0204 -3.7173 -2.8168
H 2.3934 -1.9007 -1.8149
H 2.7198 -0.3927 0.1577
H 2.0457 1.7262 0.8718
H -0.6911 1.1799 -0.4608
H -1.4597 3.1786 0.5664
H 1.2671 3.3257 2.0521
H -0.0210 4.5219 3.8152
H -1.5817 4.2347 2.8849
H -0.9062 -0.7999 0.6828
H -2.2707 -2.6075 -0.3369

Rotational constants (GHz): 1.663, 0.171, 0.159

C[C@@]1(B(O)O)[C@H](Br)[C@@]1(CC(F)(F)F)C(=O)C(=O)n1cnnn1, C9H9BBrF3N4O4

31
C[C@@]1(B(O)O)[C@H](Br)[C@@]1(CC(F)(F)F)C(=O)C(=O)n1cnnn1 C9H9BBrF3N4O4
C -0.0775 -2.1313 -1.6138
C 0.5005 -0.7272 -1.6744
B 2.0620 -0.7173 -1.9538
O 2.7698 -1.6628 -1.2870
O 2.7182 0.1339 -2.7816
C -0.4460 0.3584 -2.0609
Br 0.0001 1.8107 -3.2315
C 0.0071 0.3232 -0.6318
C 1.0188 1.3108 -0.0915
C 0.3768 2.5134 0.5557
F -0.3800 2.1490 1.6157
F 1.2949 3.3648 1.0046
F -0.4291 3.1762 -0.2730
C -1.0157 -0.1872 0.3304
O -2.1724 -0.4009 0.0517
C -0.4829 -0.6134 1.7049
O 0.6247 -1.0454 1.8391
N -1.4036 -0.5360 2.7698
C -2.6392 0.0258 2.8664
N -3.0695 -0.0999 4.0855
N -2.0683 -0.7636 4.7638
N -1.0788 -1.0217 4.0056
H 0.4254 -2.7116 -0.8423
H -1.1488 -2.1280 -1.4205
H 0.0863 -2.6312 -2.5680
H 3.7070 -1.6254 -1.4927
H 2.1410 0.7500 -3.2431
H -1.4729 0.0731 -2.2322
H 1.6490 1.6854 -0.8958
H 1.6602 0.8408 0.6525
H -3.1569 0.4874 2.0482

Rotational constants (GHz): 0.381, 0.160, 0.143

C[C@@]1(B(O)O)[C@H](Br)[C@]1(CC(F)(F)F)C(=O)C(=O)n1cnnn1, C9H9BBrF3N4O4

31
C[C@@]1(B(O)O)[C@H](Br)[C@]1(CC(F)(F)F)C(=O)C(=O)n1cnnn1 C9H9BBrF3N4O4
C -1.0105 -2.6752 0.5870
C 0.0398 -1.5821 0.5158
B 0.4776 -1.0160 1.9190
O 0.4689 -1.8964 2.9526
O 0.8250 0.3018 2.0294
C 1.1342 -1.7336 -0.5151
Br 2.9630 -1.3819 -0.0911
C 0.1032 -0.6705 -0.7159
C -0.9232 -0.8947 -1.8150
C -0.5034 -0.3630 -3.1625
F 0.6930 -0.8226 -3.5367
F -0.4405 0.9756 -3.1743
F -1.3850 -0.7241 -4.1001
C 0.4663 0.7792 -0.5258
O 1.4708 1.2914 -0.9443
C -0.6240 1.6087 0.1693
O -1.7514 1.2186 0.2644
N -0.2289 2.8716 0.6705
C 0.9793 3.4891 0.7699
N 0.8359 4.6017 1.4278
N -0.5032 4.6722 1.7473
N -1.1420 3.6600 1.3125
H -1.9920 -2.2552 0.8082
H -0.7550 -3.3702 1.3838
H -1.0823 -3.2451 -0.3371
H 0.7462 -1.5513 3.8023
H 1.1468 0.5837 2.8876
H 1.0750 -2.5874 -1.1743
H -1.8701 -0.4241 -1.5562
H -1.0984 -1.9586 -1.9479
H 1.8848 3.0986 0.3491

Rotational constants (GHz): 0.268, 0.207, 0.160

CS(=O)(=O)CCCCl, C4H9ClO2S

17
CS(=O)(=O)CCCCl C4H9ClO2S
C 1.1474 -0.3269 2.3346
S 0.7647 0.5629 0.8592
O 1.9899 1.0732 0.3139
O -0.3098 1.4691 1.1530
C 0.1635 -0.6987 -0.2393
C -0.2108 -0.1011 -1.5930
C -1.5654 0.5794 -1.6156
Cl -2.8778 -0.6040 -1.3213
H 1.9159 -1.0646 2.1217
H 1.5215 0.4169 3.0345
H 0.2424 -0.7870 2.7212
H 0.9762 -1.4163 -0.3417
H -0.6914 -1.1803 0.2344
H 0.5491 0.6251 -1.8904
H -0.2024 -0.9000 -2.3333
H -1.7600 1.0131 -2.5912
H -1.6528 1.3391 -0.8467

Rotational constants (GHz): 3.015, 0.745, 0.711

COCC[C@@H](Cl)CO, C5H11ClO2

19
COCC[C@@H](Cl)CO C5H11ClO2
C -0.8990 1.3641 -1.9534
O -0.1298 1.0314 -0.8176
C -0.9466 0.6714 0.2867
C -0.0546 0.2600 1.4382
C 0.5455 -1.1347 1.3279
Cl -0.7348 -2.3738 1.5824
C 1.2154 -1.4471 -0.0050
O 2.1905 -0.4805 -0.3210
H -1.5238 0.5219 -2.2618
H -1.5412 2.2248 -1.7491
H -0.2079 1.6116 -2.7533
H -1.5617 1.5305 0.5728
H -1.6188 -0.1457 0.0011
H -0.6217 0.3144 2.3670
H 0.7631 0.9789 1.5144
H 1.2561 -1.2820 2.1376
H 0.4527 -1.5175 -0.7840
H 1.7152 -2.4110 0.0658
H 1.7014 0.2833 -0.6482

Rotational constants (GHz): 2.276, 1.088, 0.887

NCCSSCN, C3H10N2S2

17
NCCSSCN C3H10N2S2
N -2.8671 1.2582 0.1047
C -2.1844 -0.0240 0.1178
C -1.0082 -0.1615 -0.8428
S 0.3282 1.0305 -0.5318
S 1.0485 0.4437 1.2777
C 2.2715 -0.8424 0.7725
N 3.3284 -0.4230 -0.0978
H -2.2111 1.9974 0.3229
H -3.2331 1.4573 -0.8177
H -2.9095 -0.8049 -0.1181
H -1.8321 -0.2147 1.1317
H -0.5932 -1.1697 -0.8197
H -1.3206 0.0523 -1.8681
H 1.7196 -1.6563 0.3080
H 2.6742 -1.1959 1.7213
H 2.9415 -0.0897 -0.9719
H 3.8474 0.3427 0.3115

Rotational constants (GHz): 3.898, 0.884, 0.850